Dissociation curves, computed (gas phase, molecules kept rigid in the shapes that they have in contact, zero with the same shapes far apart, ±0.1 kcal/mol)

N#CC=C=C[SiH3] and chlorobenzene, Clc1ccccc1, Si···Cl:

distance (Å)	interaction energy (kcal/mol)
3.89	-3.5
4.09	-5.5
4.29	-6.0
4.49	-5.7
4.69	-5.1
4.99	-4.1
5.29	-3.2
5.79	-2.1
6.29	-1.4
7.29	-0.7
8.29	-0.4
10.29	-0.2

C#C[C@@H](C)N=O and hydrogen bromide, Br, O···Br:

distance (Å)	interaction energy (kcal/mol)
3.12	-1.4
3.32	-3.1
3.52	-3.4
3.72	-3.2
3.92	-2.8
4.22	-2.1
4.52	-1.5
5.02	-0.8
5.52	-0.4
6.52	-0.1
7.52	0.0
9.52	0.0

C=C=CP(C)C and acetamide, CC(N)=O, P···C:

distance (Å)	interaction energy (kcal/mol)
3.06	-3.0
3.26	-4.9
3.46	-5.4
3.66	-5.2
3.86	-4.6
4.16	-3.6
4.46	-2.8
4.96	-1.8
5.46	-1.1
6.46	-0.5
7.46	-0.3
9.46	-0.1

S=CC[C@@H]1CO1 and hydrogen bromide, Br, O···Br:

distance (Å)	interaction energy (kcal/mol)
2.85	-2.3
3.05	-5.6
3.25	-6.4
3.45	-6.0
3.65	-5.2
3.95	-3.8
4.25	-2.7
4.75	-1.4
5.25	-0.8
6.25	-0.2
7.25	-0.1
9.25	0.0

CBSC and acetone, CC(C)=O, S···C:

distance (Å)	interaction energy (kcal/mol)
3.12	-3.1
3.32	-5.0
3.52	-5.4
3.72	-5.2
3.92	-4.6
4.22	-3.6
4.52	-2.8
5.02	-1.8
5.52	-1.1
6.52	-0.5
7.52	-0.3
9.52	-0.1

NC(=O)NO and benzonitrile, N#Cc1ccccc1, H···N:

distance (Å)	interaction energy (kcal/mol)
1.55	-4.7
1.75	-9.6
1.95	-10.6
2.15	-10.0
2.35	-8.8
2.65	-7.0
2.95	-5.4
3.45	-3.5
3.95	-2.4
4.95	-1.3
5.95	-0.7
7.95	-0.3